Bonds broken and formed, computed (isolated molecules, 298.15 K, bond dissociation enthalpies in kJ/mol, from a machine-learned potential, ±2 kJ/mol)

CC(=O)OCCC(C)Br + Br -> CC(Br)CCBr + CC(=O)O; broken C-O in CC(=O)OCCC(C)Br 374.8, Br-H in Br 364.7; formed C-Br in CC(Br)CCBr 300.4, O-H in CC(=O)O 457.3; ΔH 739.5 - 757.7 = -18.2 kJ/mol

CC(=O)OCCC(C)C(N)=O + Cl -> CC(=O)OCC(Cl)C(C)C(N)=O + [H][H]; broken C-H in CC(=O)OCCC(C)C(N)=O 415.3, Cl-H in Cl 431.1; formed C-Cl in CC(=O)OCC(Cl)C(C)C(N)=O 338.3, H-H in [H][H] 435.4; ΔH 846.4 - 773.7 = 72.7 kJ/mol

CC(=O)OCCC(C)CN + N -> NN + CC(=O)OCCC(C)C; broken N-C in CC(=O)OCCC(C)CN 359.8, N-H in N 448.6; formed N-N in NN 273.5, C-H in CC(=O)OCCC(C)C 426.0; ΔH 808.4 - 699.5 = 108.9 kJ/mol